# Enthalpies of isomers of C9H18N2O, calculated (gas phase, 298.15 K, ±0.2 kcal/mol)

{"isomer": "CN(C)[C@@H]1C[C@@H](CN)CCC1=O", "delta_h_relative_to_the_lowest_isomer_listed_kcal_per_mol": 0.0}
{"isomer": "CN(C)[C@@H]1C[C@H](CN)CCC1=O", "delta_h_relative_to_the_lowest_isomer_listed_kcal_per_mol": 0.7}